Calculated conformers of COC(=O)[C@@H]1c2nc(C(F)(F)F)sc2CN[C@]1(S)[C@@H](S)CO (isolated molecules, atoms numbered as in the SMILES, hydrogens last, machine-learned potential, ±0.1 kcal/mol)

conformer: shape, relative energy (kcal/mol)
- 1: C1-O2-C3-O4 0°; O2-C3-C5-C6 18°; N7-C8-C9-F10 -62°; N16-C17-S18-H30 87°; N16-C17-C19-S20 55°, 0.00
- 2: C1-O2-C3-O4 2°; O2-C3-C5-C6 -141°; N7-C8-C9-F10 -176°; N16-C17-S18-H30 163°; N16-C17-C19-S20 53°, 0.48
- 3: C1-O2-C3-O4 2°; O2-C3-C5-C6 -143°; N7-C8-C9-F10 60°; N16-C17-S18-H30 170°; N16-C17-C19-S20 -57°; hydrogen bond O22-H···N16 2.08 Å, 1.39
- 4: C1-O2-C3-O4 0°; O2-C3-C5-C6 24°; N7-C8-C9-F10 -125°; N16-C17-S18-H30 -160°; N16-C17-C19-S20 56°, 2.66
- 5: C1-O2-C3-O4 -2°; O2-C3-C5-C6 -123°; N7-C8-C9-F10 119°; N16-C17-S18-H30 -54°; N16-C17-C19-S20 -178°; hydrogen bond N16-H···O4 2.30 Å, 3.14